**Conformers, calculated (gas phase, atoms numbered as in the SMILES, hydrogens last, ±0.004 eV)**

COCC(=O)/C=C\C#N

conformer: shape | ΔE (eV)
- 1: C1-O2-C3-C4 172°; O2-C3-C4-O5 139°; C3-C4-C6-C7 -28° | 0.000
- 2: C1-O2-C3-C4 179°; O2-C3-C4-O5 -178°; C3-C4-C6-C7 178° | 0.037
- 3: C1-O2-C3-C4 73°; O2-C3-C4-O5 -150°; C3-C4-C6-C7 -173° | 0.052
- 4: C1-O2-C3-C4 77°; O2-C3-C4-O5 -3°; C3-C4-C6-C7 2° | 0.058
- 5: C1-O2-C3-C4 70°; O2-C3-C4-O5 -137°; C3-C4-C6-C7 30° | 0.076

C#C[C@H]1CCCN(/C=N/O[P@](C)CNN)[C@H]([C@H](O)B(O)O)C1

- 1: C6-N7-C8-N9 179°; C8-N9-O10-P11 -153°; N9-O10-P11-C12 178°; O10-P11-C13-N14 -121°; P11-C13-N14-N15 168°; hydrogen bond O18-H···O20 2.13 Å | 0.000
- 2: C6-N7-C8-N9 -15°; C8-N9-O10-P11 147°; N9-O10-P11-C12 49°; O10-P11-C13-N14 -69°; P11-C13-N14-N15 177°; hydrogen bond O18-H···O21 2.12 Å | 0.143
- 3: C6-N7-C8-N9 -14°; C8-N9-O10-P11 162°; N9-O10-P11-C12 -79°; O10-P11-C13-N14 -158°; P11-C13-N14-N15 -63°; hydrogen bond O18-H···O21 2.10 Å | 0.346
- 4: C6-N7-C8-N9 -5°; C8-N9-O10-P11 171°; N9-O10-P11-C12 -84°; O10-P11-C13-N14 -178°; P11-C13-N14-N15 -179°; hydrogen bond O18-H···O21 2.14 Å | 0.488
- 5: C6-N7-C8-N9 158°; C8-N9-O10-P11 -172°; N9-O10-P11-C12 -94°; O10-P11-C13-N14 -102°; P11-C13-N14-N15 60°; hydrogen bond O20-H···O18 2.16 Å | 0.517

C#C[C@H]1CCCN(/C=N/O[P@](C)CNN)[C@@H]([C@@H](O)B(O)O)C1

- 1: C6-N7-C8-N9 178°; C8-N9-O10-P11 166°; N9-O10-P11-C12 -90°; O10-P11-C13-N14 -77°; P11-C13-N14-N15 -61°; hydrogen bond O18-H···O20 2.17 Å; hydrogen bond O21-H···N9 2.04 Å | 0.000
- 2: C6-N7-C8-N9 4°; C8-N9-O10-P11 -144°; N9-O10-P11-C12 -163°; O10-P11-C13-N14 -45°; P11-C13-N14-N15 -50°; hydrogen bond O20-H···O18 2.07 Å | 0.022
- 3: C6-N7-C8-N9 9°; C8-N9-O10-P11 114°; N9-O10-P11-C12 173°; O10-P11-C13-N14 -79°; P11-C13-N14-N15 177°; hydrogen bond N14-H···N9 2.29 Å; hydrogen bond O18-H···O20 2.09 Å | 0.141
- 4: C6-N7-C8-N9 4°; C8-N9-O10-P11 179°; N9-O10-P11-C12 -82°; O10-P11-C13-N14 -176°; P11-C13-N14-N15 62°; hydrogen bond O21-H···O18 2.23 Å | 0.217
- 5: C6-N7-C8-N9 3°; C8-N9-O10-P11 -174°; N9-O10-P11-C12 -84°; O10-P11-C13-N14 -179°; P11-C13-N14-N15 177°; hydrogen bond O21-H···O18 2.16 Å | 0.312